Calculated bond dissociation enthalpy by substituent (gas phase, 298.15 K, ±0.03 eV)

substituent: molecule | product | bond dissociation enthalpy (eV)
methoxy: COc1ccc2cc(C(C)(C)C)oc2c1 | COc1ccc2[c]c(C(C)(C)C)oc2c1 + [H] | 5.191
amino: CC(C)(C)c1cc2ccc(N)cc2o1 | CC(C)(C)c1[c]c2ccc(N)cc2o1 + [H] | 5.187
aminomethyl: CC(C)(C)c1cc2ccc(CN)cc2o1 | CC(C)(C)c1[c]c2ccc(CN)cc2o1 + [H] | 5.194
isopropyl: CC(C)c1ccc2cc(C(C)(C)C)oc2c1 | CC(C)c1ccc2[c]c(C(C)(C)C)oc2c1 + [H] | 5.190
bromo: CC(C)(C)c1cc2ccc(Br)cc2o1 | CC(C)(C)c1[c]c2ccc(Br)cc2o1 + [H] | 5.204
H: CC(C)(C)c1cc2ccccc2o1 | CC(C)(C)c1[c]c2ccccc2o1 + [H] | 5.194
fluoro: CC(C)(C)c1cc2ccc(F)cc2o1 | CC(C)(C)c1[c]c2ccc(F)cc2o1 + [H] | 5.200
dimethylamino: CN(C)c1ccc2cc(C(C)(C)C)oc2c1 | CN(C)c1ccc2[c]c(C(C)(C)C)oc2c1 + [H] | 5.184
methyl: Cc1ccc2cc(C(C)(C)C)oc2c1 | Cc1ccc2[c]c(C(C)(C)C)oc2c1 + [H] | 5.188
trifluoromethyl: CC(C)(C)c1cc2ccc(C(F)(F)F)cc2o1 | CC(C)(C)c1[c]c2ccc(C(F)(F)F)cc2o1 + [H] | 5.211
nitro: CC(C)(C)c1cc2ccc([N+](=O)[O-])cc2o1 | CC(C)(C)c1[c]c2ccc([N+](=O)[O-])cc2o1 + [H] | 5.217
methylthio: CSc1ccc2cc(C(C)(C)C)oc2c1 | CSc1ccc2[c]c(C(C)(C)C)oc2c1 + [H] | 5.195